# Computed reaction energies (gas phase, 298.15 K, ±3 kJ/mol)

| reaction | type | ΔH (kJ/mol) |
| --- | --- | --- |
| CNC(=O)NCOC(C)=O + chlorine (ClCl) = CNC(=O)NC(Cl)OC(C)=O + hydrogen chloride (Cl) | chlorination of a saturated carbon | -114 |
| COC(=O)CNC(=O)NCC#N + water (O) = methanol (CO) + N#CCNC(=O)NCC(=O)O | hydrolysis of the C(=O)-O bond | 22 |
| COC(=O)CNC(=O)NCC(C)=O + hydroxylamine (NO) = COC(=O)CNC(=O)NCC(C)=NO + water (O) | oxime formation | -38 |
| COC(=O)CNC(=O)NCC(C)C + water (O) = CC(C)CN + COC(=O)CNC(=O)O | hydrolysis of the C(=O)-N bond | 19 |
| COC(=O)CNC(=O)NCC(N)=O + water (O) = COC(=O)CNC(=O)NCC(=O)O + ammonia (N) | hydrolysis of the C(=O)-N bond | 12 |
| COC(=O)CNC(=O)NCC=O + methane (C) = formaldehyde (C=O) + CCNC(=O)NCC(=O)OC | exchange of groups with methane | 44 |
| COC(=O)CNC(=O)NCCO + chlorine (ClCl) = COC(=O)C(Cl)NC(=O)NCCO + hydrogen chloride (Cl) | chlorination of a saturated carbon | -121 |
| COC(=O)CNC(=O)NCCl + water (O) = COC(=O)CNC(=O)O + NCCl | hydrolysis of the C(=O)-N bond | 3 |
| COC(=O)CNC(=O)NCN + chlorine (ClCl) = COC(=O)CNC(=O)NC(N)Cl + hydrogen chloride (Cl) | chlorination of a saturated carbon | -131 |
| COC(=O)CNC(=O)NCN(C)C + chlorine (ClCl) = CN(C)CNC(=O)NCC(=O)OCCl + hydrogen chloride (Cl) | chlorination of a saturated carbon | -113 |
| COC(=O)CNC(=O)NCNC(C)=O + chlorine (ClCl) = COC(=O)C(Cl)NC(=O)NCNC(C)=O + hydrogen chloride (Cl) | chlorination of a saturated carbon | -117 |
| COC(=O)CNC(=O)NCS + water (O) = COC(=O)CNC(=O)O + NCS | hydrolysis of the C(=O)-N bond | 14 |